## Calculated conformers (gas phase, atoms numbered as in the SMILES, hydrogens last, ±0.1 kcal/mol)

### C1COCCSC1

conformer: shape; relative energy (kcal/mol)
1: differs in other angles; 0.00
2: differs in other angles; 1.42
3: differs in other angles; 2.55
4: differs in other angles; 3.48

### C#C[C@H]1CCO[C@](C#N)(P(C)C)C1

conformer: shape | relative energy (kcal/mol)
1: O6-C7-P10-C11 67°; C2 on C3 axial; C8 on C7 axial; P10 on C7 equatorial | 0.00
2: O6-C7-P10-C11 64°; C2 on C3 equatorial; C8 on C7 equatorial; P10 on C7 axial | 0.88
3: O6-C7-P10-C11 -46°; C2 on C3 axial; C8 on C7 axial; P10 on C7 equatorial | 1.00
4: O6-C7-P10-C11 163° | 3.10
5: O6-C7-P10-C11 -174°; C2 on C3 axial; C8 on C7 axial; P10 on C7 equatorial | 3.34

### NN1CC[C@H]([N+](=O)[O-])C1

1: H10-N1-N2-C3 -82°; C4-C5-N6-O7 137° | 0.00
2: H10-N1-N2-C3 -162°; C4-C5-N6-O7 -47° | 0.23
3: H10-N1-N2-C3 162°; C4-C5-N6-O7 -131° | 0.90
4: H10-N1-N2-C3 -35°; C4-C5-N6-O7 -59° | 1.55
5: H10-N1-N2-C3 177°; C4-C5-N6-O7 -46° | 1.88

### FC(F)(F)/N=C/C=C/C1CC1

1: F1-C2-N5-C6 -119°; N5-C6-C7-C8 -179°; C7-C8-C9-C10 -70° | 0.00
2: F1-C2-N5-C6 -120°; N5-C6-C7-C8 0°; C7-C8-C9-C10 146° | 0.65
3: F1-C2-N5-C6 61°; N5-C6-C7-C8 180°; C7-C8-C9-C10 34° | 0.81
4: F1-C2-N5-C6 -3°; N5-C6-C7-C8 -7°; C7-C8-C9-C10 -79° | 2.62
5: F1-C2-N5-C6 -179°; N5-C6-C7-C8 -1°; C7-C8-C9-C10 -35° | 3.53